Isomers, computed (isolated molecules, 298.15 K)

C7H9BrOS (±0.8 kJ/mol):

| isomer | ΔH relative to the lowest isomer listed (kJ/mol) |
| --- | --- |
| C=C[C@H](Br)S/C=C/C(C)=O | 0 |
| C=C[C@H](Br)S/C=C\C(C)=O | 8 |

C12H25BrN2O2 (±1.1 kJ/mol):

| isomer | ΔH relative to the lowest isomer listed (kJ/mol) |
| --- | --- |
| CC(C)(C)[C@H]1CCC[C@@H]([C@H](N)CO)[C@]1(Br)NO | 0 |
| CC(C)(C)[C@H]1CCC[C@H]([C@H](N)CO)[C@]1(Br)NO | 6 |
| CC(C)(C)[C@H]1CCC[C@H]([C@H](N)CO)[C@@]1(Br)NO | 12 |
| CC(C)(C)[C@H]1CCC[C@H]([C@@H](N)CO)[C@@]1(Br)NO | 27 |

C6H6N2O2S (±2 kJ/mol):

| isomer | ΔH relative to the lowest isomer listed (kJ/mol) |
| --- | --- |
| O=[N+]([O-])[C@H]1N[C@@H]1c1cccs1 | 0 |
| O=[N+]([O-])[C@H]1CN1c1cccs1 | 44 |
| O=[N+]([O-])N1C[C@H]1c1cccs1 | 73 |

C10H20OSSi (±2 kJ/mol):

| isomer | ΔH relative to the lowest isomer listed (kJ/mol) |
| --- | --- |
| C[Si](C)(C)CC(=O)SCC1CCC1 | 0 |
| C[Si](C)(C)CSC(=O)CC1CCC1 | 11 |
| C[S@](=O)[C@H]1CCC=C[C@@H]1[Si](C)(C)C | 61 |
| C=C[C@H](S/C=C\CCO)[Si](C)(C)C | 93 |
| C=C[C@H](OC/C=C/[Si](C)(C)C)SC | 129 |
| C=C[C@H](OC/C=C/SC)[Si](C)(C)C | 147 |

C15H17NO2 (±1.2 kJ/mol):

| isomer | ΔH relative to the lowest isomer listed (kJ/mol) |
| --- | --- |
| O[C@H](Cc1ccccc1)[C@H](O)Cc1ccncc1 | 0 |
| O[C@@H](Cc1ccccc1)[C@H](O)Cc1ccncc1 | 3 |

C12H18N8O3Si (±4 kJ/mol):

| isomer | ΔH relative to the lowest isomer listed (kJ/mol) |
| --- | --- |
| CN(C)c1cnc(C(=O)NC[Si@](C)(CC(=O)O)n2cncn2)nn1 | 0 |
| CN(CC=O)c1nc(N)ncc1OC(=O)n1nnnc1[Si](C)(C)C | 115 |

C6H10F3NO (±0.9 kJ/mol):

| isomer | ΔH relative to the lowest isomer listed (kJ/mol) |
| --- | --- |
| C/N=C(\CCCO)C(F)(F)F | 0 |
| C/N=C(/CCCO)C(F)(F)F | 2 |

C7H11NO2 (±0.8 kJ/mol):

| isomer | ΔH relative to the lowest isomer listed (kJ/mol) |
| --- | --- |
| CC(=O)O/N=C/C1CCC1 | 0 |
| CC(=O)O/N=C\C1CCC1 | 3 |